Conformers, computed (isolated molecules, atoms numbered as in the SMILES, hydrogens last, from a machine-learned potential, ±0.4 kJ/mol)

NCCCc1cccc(S)c1

conformer: shape, ΔE (kJ/mol)
- 1: H12-N1-C2-C3 66°; N1-C2-C3-C4 58°; C2-C3-C4-C5 59°; C3-C4-C5-C6 83°; C8-C9-S10-H23 180°, 0.0
- 2: H12-N1-C2-C3 -177°; N1-C2-C3-C4 59°; C2-C3-C4-C5 60°; C3-C4-C5-C6 -97°; C8-C9-S10-H23 179°, 1.2
- 3: H12-N1-C2-C3 168°; N1-C2-C3-C4 59°; C2-C3-C4-C5 57°; C3-C4-C5-C6 -113°; C8-C9-S10-H23 178°, 4.0
- 4: H12-N1-C2-C3 70°; N1-C2-C3-C4 66°; C2-C3-C4-C5 -176°; C3-C4-C5-C6 -89°; C8-C9-S10-H23 -176°, 4.0

NCCCc1cccc([N+](=O)[O-])c1

- 1: H14-N1-C2-C3 173°; N1-C2-C3-C4 -57°; C2-C3-C4-C5 -60°; C3-C4-C5-C6 -83°; C8-C9-N10-O11 -1°, 0.0
- 2: H14-N1-C2-C3 -70°; N1-C2-C3-C4 -64°; C2-C3-C4-C5 177°; C3-C4-C5-C6 95°; C8-C9-N10-O11 180°, 3.3
- 3: H14-N1-C2-C3 -166°; N1-C2-C3-C4 -62°; C2-C3-C4-C5 -61°; C3-C4-C5-C6 -72°; C8-C9-N10-O11 178°, 4.5
- 4: H14-N1-C2-C3 -176°; N1-C2-C3-C4 180°; C2-C3-C4-C5 -63°; C3-C4-C5-C6 -71°; C8-C9-N10-O11 -3°, 4.8
- 5: H14-N1-C2-C3 -65°; N1-C2-C3-C4 -178°; C2-C3-C4-C5 -179°; C3-C4-C5-C6 -86°; C8-C9-N10-O11 178°, 5.0